Conformers, calculated (gas phase, atoms numbered as in the SMILES, hydrogens last, from a machine-learned potential, ±0.1 kcal/mol)

**O=C(N[C@@H]1CCCCCN1)[C@@H]1CCCc2cnc3ccsc3c2C1**

| conformer | shape | relative energy (kcal/mol) |
| --- | --- | --- |
| 1 | O1-C2-N3-C4 5°; C2-N3-C4-C5 -171°; O1-C2-C11-C12 -3° | 0.00 |
| 2 | O1-C2-N3-C4 2°; C2-N3-C4-C5 -160°; O1-C2-C11-C12 69° | 1.56 |
| 3 | O1-C2-N3-C4 -1°; C2-N3-C4-C5 -170°; O1-C2-C11-C12 -175° | 1.65 |
| 4 | O1-C2-N3-C4 0°; C2-N3-C4-C5 -161°; O1-C2-C11-C12 -174° | 3.21 |

**O=C(N[C@@H]1CCCCCN1)c1cc2nnccc2nn1**

| conformer | shape | relative energy (kcal/mol) |
| --- | --- | --- |
| 1 | O1-C2-N3-C4 3°; C2-N3-C4-C5 -166°; O1-C2-C11-C12 1° | 0.00 |
| 2 | O1-C2-N3-C4 0°; C2-N3-C4-C5 -160°; O1-C2-C11-C12 1° | 0.17 |
| 3 | O1-C2-N3-C4 5°; C2-N3-C4-C5 -74°; O1-C2-C11-C12 3° | 0.37 |
| 4 | O1-C2-N3-C4 -2°; C2-N3-C4-C5 -83°; O1-C2-C11-C12 0° | 0.55 |
| 5 | O1-C2-N3-C4 -1°; C2-N3-C4-C5 -79°; O1-C2-C11-C12 -1° | 1.88 |